# Heats of reaction (computed, gas phase, 298.15 K, from a machine-learned potential, ±0.03 eV)

reaction: type | ΔH (eV)
C[Si](C)(C)C(=O)CCC=O + NO (hydroxylamine) → C[Si](C)(C)C(CCC=O)=NO + O (water): oxime formation | -0.715
C[Si](C)(C)C(=O)CCC=O + CN (methylamine) → CN=C(CCC=O)[Si](C)(C)C + O (water): imine formation with methylamine | -0.070
C[Si](C)(C)C(=O)CCC=O + O (water) → C[Si](C)(C)C(=O)CCC(O)O: hydration of the carbonyl group | -0.350
C[Si](C)(C)C(=O)CCC=O + C#N (hydrogen cyanide) → C[Si](C)(C)C(=O)CCC(O)C#N: addition of hydrogen cyanide to the carbonyl group | -0.646
C[Si](C)(C)C(=O)CCC=O + C (methane) → CC=O (acetaldehyde) + CCC(=O)[Si](C)(C)C: exchange of groups with methane | 0.177
C[Si](C)(C)C(=O)CCC=O + C (methane) → C=O (formaldehyde) + CCCC(=O)[Si](C)(C)C: exchange of groups with methane | 0.547
C[Si](C)(C)C(=O)CCC=O + NO (hydroxylamine) → C[Si](C)(C)C(=O)CCC=NO + O (water): oxime formation | -0.521
C[Si](C)(C)C(=O)CCC=O + CN (methylamine) → CN=CCCC(=O)[Si](C)(C)C + O (water): imine formation with methylamine | -0.216
Cc1ccc(C(=O)CCC(=O)CC(=O)O)cc1 + O[N+](=O)[O-] (nitric acid) → Cc1ccc(C(=O)CCC(=O)CC(=O)O)cc1[N+](=O)[O-] + O (water): nitration of the aromatic ring with nitric acid | -1.159
Cc1ccc(C(=O)CCC(=O)CC(=O)O)cc1 + C#N (hydrogen cyanide) → Cc1ccc(C(O)(C#N)CCC(=O)CC(=O)O)cc1: addition of hydrogen cyanide to the carbonyl group | -0.304
Cc1ccc(C(=O)CCC(=O)CC(=O)O)cc1 + [H][H] (hydrogen) → Cc1ccc(C(=O)CCC(O)CC(=O)O)cc1: hydrogenation of the C=O bond | -0.660
Cc1ccc(C(=O)CCC(=O)CC(=O)O)cc1 + CN (methylamine) → CN=C(CCC(=O)CC(=O)O)c1ccc(C)cc1 + O (water): imine formation with methylamine | 0.052
Cc1ccc(C(=O)CCC(=O)CC(=O)O)cc1 + CN (methylamine) → CNC(=O)CC(=O)CCC(=O)c1ccc(C)cc1 + O (water): condensation of the acid with methylamine | -0.305
Cc1ccc(C(=O)CCC(=O)CC(=O)O)cc1 → CC(=O)CCC(=O)c1ccc(C)cc1 + O=C=O (carbon dioxide): loss of carbon dioxide | -0.353
Cc1ccc(C(=O)CCC(=O)CC(=O)O)cc1 + ClCl (chlorine) → O=C(O)CC(=O)CCC(=O)c1ccc(CCl)cc1 + Cl (hydrogen chloride): chlorination of a saturated carbon | -1.132
Cc1ccc(C(=O)CCC(=O)CC(=O)O)cc1 + ClCl (chlorine) → Cc1ccc(C(=O)CC(Cl)C(=O)CC(=O)O)cc1 + Cl (hydrogen chloride): chlorination of a saturated carbon | -1.104
N#CC(=O)CCC(=O)C(=O)O + CO (methanol) → COC(O)(C#N)CCC(=O)C(=O)O: addition of methanol to the carbonyl group | -0.530
N#CC(=O)CCC(=O)C(=O)O → N#CC(=O)CCC=O + O=C=O (carbon dioxide): loss of carbon dioxide | -0.307
N#CC(=O)CCC(=O)C(=O)O + ClCl (chlorine) → N#CC(=O)CC(Cl)C(=O)C(=O)O + Cl (hydrogen chloride): chlorination of a saturated carbon | -1.027
N#CC(=O)CCC(=O)C(=O)O + ClCl (chlorine) → N#CC(=O)C(Cl)CC(=O)C(=O)O + Cl (hydrogen chloride): chlorination of a saturated carbon | -1.034
N#CC(=O)CCC(=O)C(=O)O + [H][H] (hydrogen) → N#CC(O)CCC(=O)C(=O)O: hydrogenation of the C=O bond | -0.829
N#CC(=O)CCC(=O)C(=O)O + O (water) → N#CC(O)(O)CCC(=O)C(=O)O: hydration of the carbonyl group | -0.259
N#CC(=O)CCC(=O)C(=O)O + CN (methylamine) → CN=C(C#N)CCC(=O)C(=O)O + O (water): imine formation with methylamine | -0.350
N#CC(=O)CCC(=O)C(=O)O + C (methane) → C#N (hydrogen cyanide) + CC(=O)CCC(=O)C(=O)O: exchange of groups with methane | -0.089
N#CC(=O)CCC(=O)OC(F)(F)F + O (water) → N#CC(=O)CCC(=O)O + OC(F)(F)F: hydrolysis of the C(=O)-O bond | -0.327
N#CC(=O)CCC(=O)OC(F)(F)F + ClCl (chlorine) → N#CC(=O)CC(Cl)C(=O)OC(F)(F)F + Cl (hydrogen chloride): chlorination of a saturated carbon | -1.001
N#CC(=O)CCC(=O)OC(F)(F)F + CN (methylamine) → CN=C(C#N)CCC(=O)OC(F)(F)F + O (water): imine formation with methylamine | -0.390
N#CC(=O)CCC(=O)OC(F)(F)F + CO (methanol) → COC(O)(C#N)CCC(=O)OC(F)(F)F: addition of methanol to the carbonyl group | -0.568
N#CC(=O)CCC(=O)OC(F)(F)F + O (water) → NC(=O)C(=O)CCC(=O)OC(F)(F)F: addition of water to the C≡N bond | -1.129
N#CC(=O)CCC(=O)OC(F)(F)F + O (water) → N#CC(O)(O)CCC(=O)OC(F)(F)F: hydration of the carbonyl group | -0.340
N#CC(=O)CCC(=O)OC(F)(F)F + NO (hydroxylamine) → N#CC(CCC(=O)OC(F)(F)F)=NO + O (water): oxime formation | -0.612
N#CC(=O)CCC(=O)OC(F)(F)F + C (methane) → CC(=O)C#N + CCC(=O)OC(F)(F)F: exchange of groups with methane | 0.067
N#CC(=O)CCC(=O)c1cccs1 + O[N+](=O)[O-] (nitric acid) → N#CC(=O)CCC(=O)c1cc([N+](=O)[O-])cs1 + O (water): nitration of the aromatic ring with nitric acid | -1.195
N#CC(=O)CCC(=O)c1cccs1 + CN (methylamine) → CN=C(C#N)CCC(=O)c1cccs1 + O (water): imine formation with methylamine | -0.337
N#CC(=O)CCC(=O)c1cccs1 + ClCl (chlorine) → N#CC(=O)CCC(=O)c1sccc1Cl + Cl (hydrogen chloride): chlorination of the aromatic ring | -1.101
N#CC(=O)CCC(=O)c1cccs1 + C#N (hydrogen cyanide) → N#CC(O)(C#N)CCC(=O)c1cccs1: addition of hydrogen cyanide to the carbonyl group | -0.332
N#CC(=O)CCC(=O)c1cccs1 + CO (methanol) → COC(O)(C#N)CCC(=O)c1cccs1: addition of methanol to the carbonyl group | -0.607
N#CC(=O)CCC(=O)c1cccs1 + ClCl (chlorine) → N#CC(=O)C(Cl)CC(=O)c1cccs1 + Cl (hydrogen chloride): chlorination of a saturated carbon | -1.090
N#CC(=O)CCC(=O)c1cccs1 + C (methane) → Cc1cccs1 (2-methylthiophene) + N#CC(=O)CCC=O: exchange of groups with methane | 0.518
N#CC(=O)CCC(=O)c1cccs1 + ClCl (chlorine) → N#CC(=O)CCC(=O)c1cc(Cl)cs1 + Cl (hydrogen chloride): chlorination of the aromatic ring | -1.169
N#CCC(=O)CCC(=O)CCl + [H][H] (hydrogen) → N#CCC(=O)CCC(O)CCl: hydrogenation of the C=O bond | -0.705
N#CCC(=O)CCC(=O)CCl + NO (hydroxylamine) → N#CCC(=O)CCC(CCl)=NO + O (water): oxime formation | -0.462
N#CCC(=O)CCC(=O)CCl + [H][H] (hydrogen) → N#CCC(O)CCC(=O)CCl: hydrogenation of the C=O bond | -0.645
N#CCC(=O)CCC(=O)CCl + ClCl (chlorine) → N#CC(Cl)C(=O)CCC(=O)CCl + Cl (hydrogen chloride): chlorination of a saturated carbon | -0.888
N#CCC(=O)CCC(=O)CCl + CO (methanol) → COC(O)(CC#N)CCC(=O)CCl: addition of methanol to the carbonyl group | -0.449
N#CCC(=O)CCC(=O)CCl + CO (methanol) → COC(O)(CCl)CCC(=O)CC#N: addition of methanol to the carbonyl group | -0.434
N#CCC(=O)CCC(=O)CCl + CN (methylamine) → CN=C(CCl)CCC(=O)CC#N + O (water): imine formation with methylamine | -0.038
N#CCC(=O)CCC(=O)CCl + O (water) → N#CCC(=O)CCC(O)(O)CCl: hydration of the carbonyl group | -0.251
N#CCC(=O)CCC(=O)CN + O (water) → N#CCC(O)(O)CCC(=O)CN: hydration of the carbonyl group | -0.278
N#CCC(=O)CCC(=O)CN + CO (methanol) → COC(O)(CC#N)CCC(=O)CN: addition of methanol to the carbonyl group | -0.434
N#CCC(=O)CCC(=O)CN + NO (hydroxylamine) → N#CCC(=O)CCC(CN)=NO + O (water): oxime formation | -0.381
N#CCC(=O)CCC(=O)CN + CN (methylamine) → CN=C(CC#N)CCC(=O)CN + O (water): imine formation with methylamine | 0.006
N#CCC(=O)CCC(=O)CN + CO (methanol) → COC(O)(CN)CCC(=O)CC#N: addition of methanol to the carbonyl group | -0.472
N#CCC(=O)CCC(=O)CN + C#N (hydrogen cyanide) → N#CCC(O)(C#N)CCC(=O)CN: addition of hydrogen cyanide to the carbonyl group | -0.487
N#CCC(=O)CCC(=O)CN + ClCl (chlorine) → N#CCC(=O)CCC(=O)C(N)Cl + Cl (hydrogen chloride): chlorination of a saturated carbon | -1.395
N#CCC(=O)CCC(=O)CN + [H][H] (hydrogen) → N#CCC(O)CCC(=O)CN: hydrogenation of the C=O bond | -0.636
N#CCC(=O)CCC(=O)OC(F)(F)F + O (water) → N#CCC(=O)CCC(=O)O + OC(F)(F)F: hydrolysis of the C(=O)-O bond | -0.316
N#CCC(=O)CCC(=O)OC(F)(F)F + NO (hydroxylamine) → N#CCC(CCC(=O)OC(F)(F)F)=NO + O (water): oxime formation | -0.467
N#CCC(=O)CCC(=O)OC(F)(F)F + C (methane) → CCC#N + O=CCCC(=O)OC(F)(F)F: exchange of groups with methane | 0.305
N#CCC(=O)CCC(=O)OC(F)(F)F + CO (methanol) → COC(O)(CC#N)CCC(=O)OC(F)(F)F: addition of methanol to the carbonyl group | -0.391
N#CCC(=O)CCC(=O)OC(F)(F)F + O (water) → NC(=O)CC(=O)CCC(=O)OC(F)(F)F: addition of water to the C≡N bond | -0.885
N#CCC(=O)CCC(=O)OC(F)(F)F + O (water) → N#CCC(O)(O)CCC(=O)OC(F)(F)F: hydration of the carbonyl group | -0.334
N#CCC(=O)CCC(=O)OC(F)(F)F + C (methane) → CC(=O)OC(F)(F)F + CCC(=O)CC#N: exchange of groups with methane | 0.129
N#CCC(=O)CCC(=O)OC(F)(F)F + ClCl (chlorine) → N#CCC(=O)CC(Cl)C(=O)OC(F)(F)F + Cl (hydrogen chloride): chlorination of a saturated carbon | -0.951
N#Cc1ccc(C(=O)CCC(=O)C2CC2)cc1 + ClCl (chlorine) → N#Cc1ccc(C(=O)CCC(=O)C2CC2)c(Cl)c1 + Cl (hydrogen chloride): chlorination of the aromatic ring | -1.019
N#Cc1ccc(C(=O)CCC(=O)C2CC2)cc1 + C (methane) → C#N (hydrogen cyanide) + Cc1ccc(C(=O)CCC(=O)C2CC2)cc1: exchange of groups with methane | 0.336
N#Cc1ccc(C(=O)CCC(=O)C2CC2)cc1 + O[N+](=O)[O-] (nitric acid) → N#Cc1ccc(C(=O)CCC(=O)C2CC2)c([N+](=O)[O-])c1 + O (water): nitration of the aromatic ring with nitric acid | -1.063
N#Cc1ccc(C(=O)CCC(=O)C2CC2)cc1 + NO (hydroxylamine) → N#Cc1ccc(C(=O)CCC(=NO)C2CC2)cc1 + O (water): oxime formation | -0.263
N#Cc1ccc(C(=O)CCC(=O)C2CC2)cc1 + ClCl (chlorine) → N#Cc1ccc(C(=O)CCC(=O)C2CC2Cl)cc1 + Cl (hydrogen chloride): chlorination of a saturated carbon | -1.160
N#Cc1ccc(C(=O)CCC(=O)C2CC2)cc1 + [H][H] (hydrogen) → N#Cc1ccc(C(=O)CCC(O)C2CC2)cc1: hydrogenation of the C=O bond | -0.444
N#Cc1ccc(C(=O)CCC(=O)C2CC2)cc1 + C#N (hydrogen cyanide) → N#Cc1ccc(C(=O)CCC(O)(C#N)C2CC2)cc1: addition of hydrogen cyanide to the carbonyl group | -0.290
N#Cc1ccc(C(=O)CCC(=O)C2CC2)cc1 + CO (methanol) → COC(O)(CCC(=O)C1CC1)c1ccc(C#N)cc1: addition of methanol to the carbonyl group | -0.461
NC(=O)C(=O)CCC(=O)C(F)F + O (water) → NC(=O)C(O)(O)CCC(=O)C(F)F: hydration of the carbonyl group | -0.268
NC(=O)C(=O)CCC(=O)C(F)F + [H][H] (hydrogen) → NC(=O)C(O)CCC(=O)C(F)F: hydrogenation of the C=O bond | -0.724
NC(=O)C(=O)CCC(=O)C(F)F + C#N (hydrogen cyanide) → N#CC(O)(CCC(=O)C(F)F)C(N)=O: addition of hydrogen cyanide to the carbonyl group | -0.433
NC(=O)C(=O)CCC(=O)C(F)F + C (methane) → CC(F)F + NC(=O)C(=O)CCC=O: exchange of groups with methane | 0.026
NC(=O)C(=O)CCC(=O)C(F)F + CO (methanol) → COC(O)(CCC(=O)C(F)F)C(N)=O: addition of methanol to the carbonyl group | -0.492
NC(=O)C(=O)CCC(=O)C(F)F + NO (hydroxylamine) → NC(=O)C(CCC(=O)C(F)F)=NO + O (water): oxime formation | -0.517
NC(=O)C(=O)CCC(=O)C(F)F + ClCl (chlorine) → NC(=O)C(=O)C(Cl)CC(=O)C(F)F + Cl (hydrogen chloride): chlorination of a saturated carbon | -1.083
NC(=O)C(=O)CCC(=O)C(F)F + CN (methylamine) → CN=C(CCC(=O)C(F)F)C(N)=O + O (water): imine formation with methylamine | -0.119
NC(=O)C(=O)CCC=O + CO (methanol) → COC(O)(CCC=O)C(N)=O: addition of methanol to the carbonyl group | -0.499
NC(=O)C(=O)CCC=O + [H][H] (hydrogen) → NC(=O)C(=O)CCCO: hydrogenation of the C=O bond | -0.726
NC(=O)C(=O)CCC=O + [H][H] (hydrogen) → NC(=O)C(O)CCC=O: hydrogenation of the C=O bond | -0.794
NC(=O)C(=O)CCC=O + C (methane) → CC(=O)CCC=O + NC=O (formamide): exchange of groups with methane | 0.242
NC(=O)C(=O)CCC=O + CN (methylamine) → CN=C(CCC=O)C(N)=O + O (water): imine formation with methylamine | -0.156
NC(=O)C(=O)CCC=O + ClCl (chlorine) → NC(=O)C(=O)CC(Cl)C=O + Cl (hydrogen chloride): chlorination of a saturated carbon | -1.151
NC(=O)C(=O)CCC=O + O (water) → NC(=O)C(O)(O)CCC=O: hydration of the carbonyl group | -0.353
NC(=O)C(=O)CCC=O + C (methane) → C=O (formaldehyde) + CCCC(=O)C(N)=O: exchange of groups with methane | 0.502
NC(=O)CCC(=O)C(N)=O + C (methane) → CC(=O)C(N)=O + CCC(N)=O: exchange of groups with methane | 0.160
NC(=O)CCC(=O)C(N)=O + O (water) → N (ammonia) + NC(=O)C(=O)CCC(=O)O: hydrolysis of the C(=O)-N bond | 0.036
NC(=O)CCC(=O)C(N)=O + O (water) → N (ammonia) + NC(=O)CCC(=O)C(=O)O: hydrolysis of the C(=O)-N bond | 0.198
NC(=O)CCC(=O)C(N)=O + [H][H] (hydrogen) → NC(=O)CCC(O)C(N)=O: hydrogenation of the C=O bond | -0.832
NC(=O)CCC(=O)C(N)=O + O (water) → NC(=O)CCC(O)(O)C(N)=O: hydration of the carbonyl group | -0.422
NC(=O)CCC(=O)C(N)=O + C (methane) → CCCC(N)=O + NC(=O)C=O: exchange of groups with methane | 0.534
NC(=O)CCC(=O)C(N)=O + CO (methanol) → COC(O)(CCC(N)=O)C(N)=O: addition of methanol to the carbonyl group | -0.565
NC(=O)CCC(=O)C(N)=O + ClCl (chlorine) → NC(=O)CC(Cl)C(=O)C(N)=O + Cl (hydrogen chloride): chlorination of a saturated carbon | -1.134